# Conformers (calculated, gas phase, atoms numbered as in the SMILES, hydrogens last, ±0.1 kcal/mol)

## CS[C@@H]1CC[C@H]1C(C)(C)C

conformer,shape,energy above the lowest (kcal/mol)
1,C1-S2-C3-C4 -67°; C5-C6-C7-C8 58°,0.00
2,C1-S2-C3-C4 62°; C5-C6-C7-C8 61°,0.11
3,C1-S2-C3-C4 -74°; C5-C6-C7-C8 171°,1.09

## O=C[C@@H](/C=C/O)C(F)F

conformer,shape,energy above the lowest (kcal/mol)
1,O1-C2-C3-C4 7°; C2-C3-C4-C5 -127°; C4-C5-O6-H14 -1°; C2-C3-C7-F8 -58°,0.00
2,O1-C2-C3-C4 -100°; C2-C3-C4-C5 -120°; C4-C5-O6-H14 176°; C2-C3-C7-F8 64°,0.69
3,O1-C2-C3-C4 123°; C2-C3-C4-C5 -34°; C4-C5-O6-H14 0°; C2-C3-C7-F8 179°,1.54
4,O1-C2-C3-C4 11°; C2-C3-C4-C5 -123°; C4-C5-O6-H14 -176°; C2-C3-C7-F8 61°,1.58
5,O1-C2-C3-C4 17°; C2-C3-C4-C5 117°; C4-C5-O6-H14 2°; C2-C3-C7-F8 61°,1.80

15
O=C[C@@H](/C=C/O)C(F)F conformer 1, 0.00 kcal/mol
O 1.17 -1.84 -1.30
C 1.27 -0.64 -1.28
C 0.34 0.26 -0.48
C -0.60 -0.51 0.39
C -1.92 -0.32 0.34
O -2.85 -0.96 1.08
C 1.17 1.25 0.33
F 2.02 0.57 1.15
F 1.94 2.01 -0.50
H 2.06 -0.13 -1.85
H -0.21 0.87 -1.20
H -0.17 -1.25 1.05
H -2.38 0.40 -0.33
H -2.41 -1.60 1.65
H 0.56 1.91 0.94

15
O=C[C@@H](/C=C/O)C(F)F conformer 2, 0.69 kcal/mol
O 1.71 2.10 -0.64
C 1.47 1.22 0.14
C 0.64 -0.01 -0.19
C -0.75 0.22 0.33
C -1.31 -0.57 1.24
O -2.56 -0.34 1.71
C 0.67 -0.27 -1.68
F 1.94 -0.57 -2.06
F -0.10 -1.36 -1.96
H 1.79 1.29 1.20
H 1.08 -0.87 0.31
H -1.30 1.07 -0.05
H -0.79 -1.44 1.63
H -2.81 -1.04 2.31
H 0.32 0.56 -2.28

15
O=C[C@@H](/C=C/O)C(F)F conformer 3, 1.54 kcal/mol
O -1.72 -2.07 0.38
C -1.09 -1.08 0.67
C 0.24 -0.73 0.03
C 0.18 0.64 -0.60
C -0.92 1.12 -1.17
O -1.05 2.32 -1.77
C 1.32 -0.79 1.10
F 2.52 -0.48 0.55
F 1.08 0.13 2.07
H -1.46 -0.36 1.41
H 0.48 -1.51 -0.70
H 1.09 1.23 -0.59
H -1.85 0.56 -1.21
H -0.21 2.79 -1.73
H 1.40 -1.77 1.57

15
O=C[C@@H](/C=C/O)C(F)F conformer 4, 1.58 kcal/mol
O -0.68 -2.35 0.82
C -0.29 -1.91 -0.23
C -0.04 -0.43 -0.47
C -0.05 0.37 0.79
C -0.87 1.41 0.95
O -0.88 2.15 2.10
C 1.27 -0.26 -1.22
F 1.20 -0.89 -2.43
F 2.28 -0.84 -0.52
H -0.11 -2.57 -1.09
H -0.82 -0.08 -1.15
H 0.61 0.09 1.59
H -1.58 1.71 0.19
H -1.57 2.80 2.05
H 1.53 0.79 -1.39

## O=C[C@@H](/C=C\O)C(F)F

conformer,shape,energy above the lowest (kcal/mol)
1,O1-C2-C3-C4 79°; C2-C3-C4-C5 -68°; C4-C5-O6-H14 20°; C2-C3-C7-F8 57°; hydrogen bond O6-H···O1 1.89 Å,0.00
2,O1-C2-C3-C4 86°; C2-C3-C4-C5 -67°; C4-C5-O6-H14 18°; C2-C3-C7-F8 -61°; hydrogen bond O6-H···O1 1.92 Å,1.14
3,O1-C2-C3-C4 -135°; C2-C3-C4-C5 -91°; C4-C5-O6-H14 -175°; C2-C3-C7-F8 -74°,2.51
4,O1-C2-C3-C4 -102°; C2-C3-C4-C5 -106°; C4-C5-O6-H14 -175°; C2-C3-C7-F8 67°,2.95
5,O1-C2-C3-C4 -146°; C2-C3-C4-C5 37°; C4-C5-O6-H14 177°; C2-C3-C7-F8 -75°,3.97

15
O=C[C@@H](/C=C\O)C(F)F conformer 1, 0.00 kcal/mol
O -1.46 1.65 -0.58
C -0.29 1.32 -0.63
C 0.28 0.30 0.33
C -0.11 -1.08 -0.14
C -1.37 -1.52 -0.13
O -2.47 -0.82 0.23
C 1.77 0.43 0.46
F 2.08 1.69 0.86
F 2.37 0.24 -0.74
H 0.38 1.74 -1.40
H -0.17 0.50 1.31
H 0.66 -1.75 -0.50
H -1.61 -2.54 -0.41
H -2.28 0.13 0.18
H 2.21 -0.27 1.17

15
O=C[C@@H](/C=C\O)C(F)F conformer 2, 1.14 kcal/mol
O 1.69 -0.85 -1.33
C 0.70 -0.16 -1.32
C -0.37 -0.31 -0.26
C 0.06 0.53 0.92
C 1.14 0.25 1.65
O 2.01 -0.76 1.46
C -1.73 0.08 -0.78
F -1.72 1.38 -1.16
F -2.65 -0.05 0.20
H 0.57 0.65 -2.05
H -0.40 -1.37 0.02
H -0.54 1.39 1.18
H 1.38 0.84 2.52
H 1.93 -1.11 0.56
H -2.06 -0.52 -1.63

15
O=C[C@@H](/C=C\O)C(F)F conformer 3, 2.51 kcal/mol
O -0.78 1.77 -1.98
C -0.92 0.85 -1.22
C 0.01 0.55 -0.06
C 0.34 -0.91 -0.00
C -0.38 -1.78 0.70
O -1.46 -1.38 1.44
C 1.25 1.42 -0.12
F 2.07 0.98 -1.11
F 1.94 1.32 1.04
H -1.77 0.15 -1.31
H -0.54 0.82 0.85
H 1.16 -1.28 -0.59
H -0.15 -2.84 0.72
H -1.80 -2.12 1.94
H 1.02 2.46 -0.31

15
O=C[C@@H](/C=C\O)C(F)F conformer 4, 2.95 kcal/mol
O -2.23 0.64 1.44
C -1.39 0.96 0.64
C -0.54 -0.03 -0.14
C 0.81 -0.06 0.52
C 1.90 0.49 -0.02
O 1.85 1.14 -1.21
C -1.19 -1.39 -0.16
F -2.34 -1.33 -0.88
F -0.38 -2.28 -0.79
H -1.14 2.02 0.46
H -0.43 0.32 -1.17
H 0.91 -0.54 1.48
H 2.86 0.46 0.48
H 2.74 1.40 -1.47
H -1.43 -1.78 0.82

## COC(=O)COC(F)(F)F

conformer,shape,energy above the lowest (kcal/mol)
1,C1-O2-C3-O4 -1°; O2-C3-C5-O6 174°; C3-C5-O6-C7 -94°; C5-O6-C7-F8 52°,0.00
2,C1-O2-C3-O4 0°; O2-C3-C5-O6 -180°; C3-C5-O6-C7 96°; C5-O6-C7-F8 67°,0.00
3,C1-O2-C3-O4 -2°; O2-C3-C5-O6 -16°; C3-C5-O6-C7 -89°; C5-O6-C7-F8 53°,0.10
4,C1-O2-C3-O4 0°; O2-C3-C5-O6 -180°; C3-C5-O6-C7 180°; C5-O6-C7-F8 -60°,0.17
5,C1-O2-C3-O4 0°; O2-C3-C5-O6 -11°; C3-C5-O6-C7 169°; C5-O6-C7-F8 57°,0.52

15
COC(=O)COC(F)(F)F conformer 1, 0.00 kcal/mol
C 1.07 -0.91 -2.45
O 0.10 -0.96 -1.40
C 0.04 0.15 -0.65
O 0.74 1.12 -0.79
C -1.05 -0.02 0.39
O -1.07 1.07 1.30
C -0.38 0.87 2.43
F 0.88 0.48 2.20
F -0.93 -0.07 3.20
F -0.36 2.00 3.11
H 2.07 -0.78 -2.03
H 0.86 -0.09 -3.13
H 0.99 -1.86 -2.96
H -2.01 -0.02 -0.12
H -0.94 -0.97 0.90

15
COC(=O)COC(F)(F)F conformer 2, 0.00 kcal/mol
C -0.96 -2.67 -0.24
O -0.04 -1.70 0.27
C -0.04 -0.53 -0.37
O -0.74 -0.26 -1.31
C 1.00 0.38 0.25
O 1.04 1.64 -0.39
C 0.32 2.60 0.20
F 0.82 2.94 1.39
F -0.95 2.24 0.41
F 0.33 3.67 -0.58
H -0.81 -3.56 0.35
H -0.76 -2.86 -1.29
H -1.98 -2.31 -0.14
H 1.98 -0.07 0.12
H 0.81 0.48 1.32

15
COC(=O)COC(F)(F)F conformer 3, 0.10 kcal/mol
C 1.16 -2.01 -1.01
O 0.79 -0.67 -0.63
C -0.49 -0.39 -0.81
O -1.31 -1.14 -1.28
C -0.86 1.03 -0.42
O 0.11 1.68 0.40
C -0.06 1.51 1.72
F -0.15 0.22 2.06
F -1.17 2.10 2.16
F 0.97 2.04 2.34
H 0.95 -2.17 -2.06
H 0.61 -2.73 -0.41
H 2.22 -2.08 -0.81
H -0.93 1.61 -1.33
H -1.83 1.01 0.06

15
COC(=O)COC(F)(F)F conformer 4, 0.17 kcal/mol
C 1.90 2.32 0.44
O 1.44 1.06 -0.08
C 0.21 0.71 0.32
O -0.49 1.36 1.04
C -0.13 -0.62 -0.30
O -1.44 -0.97 0.13
C -1.89 -2.14 -0.34
F -1.94 -2.16 -1.68
F -1.11 -3.17 0.02
F -3.10 -2.34 0.13
H 2.89 2.45 0.03
H 1.23 3.12 0.12
H 1.92 2.29 1.52
H -0.09 -0.54 -1.38
H 0.59 -1.36 0.03

## CS(=O)(=O)[C@@H]1CO[C@@H](C#N)C1

conformer,shape,energy above the lowest (kcal/mol)
1,C1-S2-C5-C6 55°,0.00
2,C1-S2-C5-C6 -177°,0.15
3,C1-S2-C5-C6 -68°,0.20
4,C1-S2-C5-C6 -63°,0.87

## CS(=O)(=O)[C@@H]1CO[C@H](C#N)C1

conformer,shape,energy above the lowest (kcal/mol)
1,C1-S2-C5-C6 58°,0.00
2,C1-S2-C5-C6 -61°,1.00
3,C1-S2-C5-C6 -175°,1.10
4,C1-S2-C5-C6 -179°,1.67
5,C1-S2-C5-C6 64°,2.84